Reaction energies (computed, gas phase, 298.15 K, ±0.7 kcal/mol)

reaction: type | heat of reaction (kcal/mol) | Gibbs energy of reaction (kcal/mol)
CC(C)(C)CCCCCCc1ccccc1 + ClCl → CC(C)(C)CCCCCCc1ccc(Cl)cc1 + Cl: chlorination of the aromatic ring | -29.6 | -28.6
CC(C)(C)CCCCCCc1ccccc1 + C → CC(C)C + CCCCCCCc1ccccc1: exchange of groups with methane | 4.3 | 2.0
CC(C)(C)CCCCCCc1ccccc1 + ClCl → CC(C)(C)CC(Cl)CCCCc1ccccc1 + Cl: chlorination of a saturated carbon | -30.4 | -28.3
CC(C)(C)CCCCCCc1ccccc1 + O[N+](=O)[O-] → CC(C)(C)CCCCCCc1cccc([N+](=O)[O-])c1 + O: nitration of the aromatic ring with nitric acid | -30.6 | -28.6
CC(C)(C)CCCCCCl + O → CC(C)(C)CCCCCO + Cl: exchange of chlorine for hydroxyl | 6.8 | 7.0
CC(C)(C)CCCCCCl + C → CC(C)C + CCCCCCCl: exchange of groups with methane | 4.3 | 2.0
CC(C)(C)CCCCCCl + ClCl → CC(C)(C)CC(Cl)CCCCl + Cl: chlorination of a saturated carbon | -30.6 | -29.0
CC(C)(C)CCCCCCl → C=CCCCC(C)(C)C + Cl: loss of hydrogen chloride | 14.9 | 3.9
CC(C)(C)CCCCCS + ClCl → CC(C)(C)CC(Cl)CCCS + Cl: chlorination of a saturated carbon | -30.1 | -29.0
CC(C)(C)CCCCCS + ClCl → CC(C)(C)CCCCC(S)Cl + Cl: chlorination of a saturated carbon | -28.7 | -27.7
CC(C)(C)CCCCCS + C → CC + CC(C)CCCCCS: exchange of groups with methane | 5.0 | 3.8
CC(C)(C)CCCCCS + C → CCC(C)(C)C + CCCCS: exchange of groups with methane | 2.8 | 0.6
CC(C)(C)CCCCCS(C)(=O)=O + C → CCCCC(C)(C)C + CCS(C)(=O)=O: exchange of groups with methane | 2.4 | -0.7
CC(C)(C)CCCCCS(C)(=O)=O + ClCl → CC(C)(CCl)CCCCCS(C)(=O)=O + Cl: chlorination of a saturated carbon | -29.0 | -28.1
CC(C)(C)CCCCCS(C)(=O)=O + C → CC(C)(C)C + CCCCCS(C)(=O)=O: exchange of groups with methane | 1.0 | -0.5
CC(C)(C)CCCCCS(C)(=O)=O + ClCl → CC(C)(C)CCCC(Cl)CS(C)(=O)=O + Cl: chlorination of a saturated carbon | -30.1 | -29.1